Reaction thermochemistry, calculated (gas phase, 298.15 K, ±0.8 kcal/mol)

reaction: type | heat of reaction (kcal/mol) | ΔG (kcal/mol)
- c1ccc2[nH]ccc2c1 (indole) + O[N+](=O)[O-] (nitric acid) ⇌ O=[N+]([O-])c1ccc2[nH]ccc2c1 + O (water): nitration of the aromatic ring with nitric acid | -32.4 | -31.0
- c1ccc2c(-c3ccncc3)c[nH]c2c1 + O[N+](=O)[O-] (nitric acid) ⇌ O=[N+]([O-])c1ccc2[nH]cc(-c3ccncc3)c2c1 + O (water): nitration of the aromatic ring with nitric acid | -31.7 | -30.2
- c1ccc2c(C3CC3)c[nH]c2c1 + ClCl (chlorine) ⇌ ClC1(c2c[nH]c3ccccc23)CC1 + Cl (hydrogen chloride): chlorination of a saturated carbon | -29.7 | -28.8